**Isomers, calculated (gas phase, 298.15 K)**

C5H6N6 (±0.02 eV)

isomer	enthalpy above the lowest of these (eV)
N#Cn1ncnc1/C=C\NN	0.660
NCn1nnc2nnccc21	0.628
NCc1nncc2n[nH]nc12	0.492
C#Cc1nc(N)nc(NN)n1	0.000

C10H10F3N (±0.03 eV)

isomer	enthalpy above the lowest of these (eV)
Nc1cccc(C2CC2)c1C(F)(F)F	0.749
Cc1ccc(C/N=C/C(F)(F)F)cc1	0.608
N=C(CCc1ccccc1)C(F)(F)F	0.287
FC(F)c1cccc2c1C[C@H](F)CN2	0.218
C/C(=C\N)c1ccc(C(F)(F)F)cc1	0.152
Cc1ccc(C(=N)CC(F)(F)F)cc1	0.000

C5H11NO2S (±0.008 eV)

isomer	enthalpy above the lowest of these (eV)
COCC/C(=N/O)SC	0.109
COCC/C(=N\O)SC	0.000